Conformers (calculated, gas phase, atoms numbered as in the SMILES, hydrogens last, ±0.004 eV):

CC(=O)Cc1c[nH]nc1N(C)C#N

conformer: shape | ΔE (eV)
1: C1-C2-C4-C5 168°; C2-C4-C5-C6 118°; N8-C9-N10-C11 -6° | 0.000
2: C1-C2-C4-C5 175°; C2-C4-C5-C6 -8°; N8-C9-N10-C11 7° | 0.038
3: C1-C2-C4-C5 74°; C2-C4-C5-C6 90°; N8-C9-N10-C11 -1° | 0.056
4: C1-C2-C4-C5 82°; C2-C4-C5-C6 61°; N8-C9-N10-C11 7° | 0.056

CC(=O)c1ccc2ccc(OCC[C@@H](CO)[N+](=O)[O-])nc2c1

1: C1-C2-C4-C5 179°; C9-C10-O11-C12 172°; C10-O11-C12-C13 96°; O11-C12-C13-C14 -68°; C12-C13-C14-C15 177°; hydrogen bond O16-H···O18 2.09 Å | 0.000
2: C1-C2-C4-C5 179°; C9-C10-O11-C12 -175°; C10-O11-C12-C13 175°; O11-C12-C13-C14 -57°; C12-C13-C14-C15 -56°; hydrogen bond O16-H···O19 2.12 Å | 0.107
3: C1-C2-C4-C5 -179°; C9-C10-O11-C12 -179°; C10-O11-C12-C13 -180°; O11-C12-C13-C14 -173°; C12-C13-C14-C15 -60°; hydrogen bond O16-H···O18 2.23 Å | 0.128
4: C1-C2-C4-C5 0°; C9-C10-O11-C12 -178°; C10-O11-C12-C13 -180°; O11-C12-C13-C14 175°; C12-C13-C14-C15 59°; hydrogen bond O16-H···O18 2.18 Å | 0.145
5: C1-C2-C4-C5 -3°; C9-C10-O11-C12 178°; C10-O11-C12-C13 178°; O11-C12-C13-C14 179°; C12-C13-C14-C15 174°; hydrogen bond O16-H···O19 2.14 Å | 0.161

C=C(C)CSCCCl

1: C1-C2-C4-S5 113°; C2-C4-S5-C6 -59°; C4-S5-C6-C7 -74°; S5-C6-C7-Cl8 -179° | 0.000
2: C1-C2-C4-S5 -112°; C2-C4-S5-C6 64°; C4-S5-C6-C7 -93°; S5-C6-C7-Cl8 -180° | 0.011
3: C1-C2-C4-S5 110°; C2-C4-S5-C6 -61°; C4-S5-C6-C7 -93°; S5-C6-C7-Cl8 70° | 0.045
4: C1-C2-C4-S5 -111°; C2-C4-S5-C6 66°; C4-S5-C6-C7 177°; S5-C6-C7-Cl8 180° | 0.062
5: C1-C2-C4-S5 -116°; C2-C4-S5-C6 59°; C4-S5-C6-C7 66°; S5-C6-C7-Cl8 63° | 0.066

CC(=O)CC#CP(C)C

1: C1-C2-C4-C5 38° | 0.000
2: C1-C2-C4-C5 38° | 0.007
3: C1-C2-C4-C5 -39° | 0.008
4: C1-C2-C4-C5 40° | 0.009
5: C1-C2-C4-C5 179° | 0.053